**Conformers of CO[C@]12CCCCC[C@@H]1CCC2, calculated (isolated molecules, atoms numbered as in the SMILES, hydrogens last, machine-learned potential, ±0.004 eV)**

conformer	shape	energy above the lowest (eV)
1	C1-O2-C3-C4 -67°	0.000
2	C1-O2-C3-C4 -75°	0.040
3	C1-O2-C3-C4 -180°	0.092
4	C1-O2-C3-C4 -170°	0.149
5	C1-O2-C3-C4 35°	0.226